**Proton affinities of CN(C)c1cccc(S(=O)(=O)NC[N+](=O)[O-])c1, calculated (isolated molecules, 298.15 K, ±0.6 kcal/mol)**

ion formed	atom	proton affinity (kcal/mol)
C[NH+](C)c1cccc(S(=O)(=O)NC[N+](=O)[O-])c1	N	220.5
CN(C)c1cccc(S(=O)(=[OH+])NC[N+](=O)[O-])c1	O	193.3